Calculated reaction energies (isolated molecules, 298.15 K, ±0.6 to 1.3 kcal/mol)

reaction,type,ΔH (kcal/mol)
Nc1cc(Br)cc(Br)c1 + O[N+](=O)[O-] ⇌ Nc1cc(Br)c([N+](=O)[O-])c(Br)c1 + O,nitration of the aromatic ring with nitric acid,-20.5
Nc1cc(Br)cc(Br)c1 + O[N+](=O)[O-] ⇌ Nc1cc(Br)cc(Br)c1[N+](=O)[O-] + O,nitration of the aromatic ring with nitric acid,-23.8
Nc1cc(Br)cc(Br)c1 + ClCl ⇌ Nc1cc(Br)c(Cl)c(Br)c1 + Cl,chlorination of the aromatic ring,-24.7
Nc1cc(Br)cc(Br)c1 + Cl ⇌ Nc1cc(Cl)cc(Br)c1 + Br,exchange of bromine for chlorine,1.1
C#CC1(S(=O)(=O)Nc2cncc(OC)n2)NC(OC)CS1 + ClCl ⇌ C#CC1(S(=O)(=O)Nc2nc(OC)cnc2Cl)NC(OC)CS1 + Cl,chlorination of the aromatic ring,-27.2
C#CC1(S(=O)(=O)Nc2cncc(OC)n2)NC(OC)CS1 + O[N+](=O)[O-] ⇌ C#CC1(S(=O)(=O)Nc2cnc([N+](=O)[O-])c(OC)n2)NC(OC)CS1 + O,nitration of the aromatic ring with nitric acid,-23.6
C#CC1(S(=O)(=O)Nc2cncc(OC)n2)NC(OC)CS1 + ClCl ⇌ C#CC1(S(=O)(=O)Nc2cncc(OC)n2)NC(OC)C(Cl)S1 + Cl,chlorination of a saturated carbon,-25.0
C#CC1(S(=O)(=O)Nc2cncc(OC)n2)NC(OC)CS1 + C ⇌ C#C + COc1cncc(NS(=O)(=O)C2(C)NC(OC)CS2)n1,exchange of groups with methane,0.3
C=Cc1cnc(C(=O)OC)nc1 + Br ⇌ COC(=O)c1ncc(CCBr)cn1,addition of hydrogen bromide to the C=C bond,-14.9
C=Cc1cnc(C(=O)OC)nc1 + O ⇌ C=Cc1cnc(C(=O)O)nc1 + CO,hydrolysis of the C(=O)-O bond,2.8
C=Cc1cnc(C(=O)OC)nc1 + [H][H] ⇌ CCc1cnc(C(=O)OC)nc1,hydrogenation of the C=C bond,-29.0
C=Cc1cnc(C(=O)OC)nc1 + ClCl ⇌ C=Cc1cnc(C(=O)OCCl)nc1 + Cl,chlorination of a saturated carbon,-26.5
Brc1ccc(-c2ccccc2)s1 + ClCl ⇌ Clc1cc(-c2ccccc2)sc1Br + Cl,chlorination of the aromatic ring,-27.5
Brc1ccc(-c2ccccc2)s1 + O[N+](=O)[O-] ⇌ O=[N+]([O-])c1cc(-c2ccccc2)sc1Br + O,nitration of the aromatic ring with nitric acid,-25.4
Brc1ccc(-c2ccccc2)s1 + Cl ⇌ Clc1ccc(-c2ccccc2)s1 + Br,exchange of bromine for chlorine,1.7
Brc1ccc(-c2ccccc2)s1 + ClCl ⇌ Clc1cc(Br)sc1-c1ccccc1 + Cl,chlorination of the aromatic ring,-27.1
C=CC1(C(=O)c2ccc3snnc3n2)CCNc2cnccc21 + Cl ⇌ CC(Cl)C1(C(=O)c2ccc3snnc3n2)CCNc2cnccc21,addition of hydrogen chloride to the C=C bond,-15.3
C=CC1(C(=O)c2ccc3snnc3n2)CCNc2cnccc21 + BrBr ⇌ O=C(c1ccc2snnc2n1)C1(C(Br)CBr)CCNc2cnccc21,addition of bromine to the C=C bond,-25.9
C=CC1(C(=O)c2ccc3snnc3n2)CCNc2cnccc21 + [H][H] ⇌ CCC1(C(=O)c2ccc3snnc3n2)CCNc2cnccc21,hydrogenation of the C=C bond,-29.2
C=CC1(C(=O)c2ccc3snnc3n2)CCNc2cnccc21 + O[N+](=O)[O-] ⇌ C=CC1(C(=O)c2ccc3snnc3n2)CCNc2c1ccnc2[N+](=O)[O-] + O,nitration of the aromatic ring with nitric acid,-31.5
C[Si](C)(C)C=COCC=O + CO ⇌ COC(O)COC=C[Si](C)(C)C,addition of methanol to the carbonyl group,-12.4
C[Si](C)(C)C=COCC=O + [H][H] ⇌ C[Si](C)(C)CCOCC=O,hydrogenation of the C=C bond,-23.3
C[Si](C)(C)C=COCC=O + O ⇌ C[Si](C)(C)CC(O)OCC=O,addition of water to the C=C bond,-14.2
C[Si](C)(C)C=COCC=O + C ⇌ C=O + CCOC=C[Si](C)(C)C,exchange of groups with methane,7.2
COC(=O)CNC(=O)CC(=O)OC + O ⇌ CO + COC(=O)CC(=O)NCC(=O)O,hydrolysis of the C(=O)-O bond,4.9
COC(=O)CNC(=O)CC(=O)OC + C ⇌ CCNC(=O)CC(=O)OC + COC=O,exchange of groups with methane,7.9
COC(=O)CNC(=O)CC(=O)OC + O ⇌ CO + COC(=O)CNC(=O)CC(=O)O,hydrolysis of the C(=O)-O bond,4.3
COC(=O)CNC(=O)CC(=O)OC + O ⇌ COC(=O)CC(=O)O + COC(=O)CN,hydrolysis of the C(=O)-N bond,7.7
Cc1csnc1C=NC1OC1[Si](C)(C)C + ClCl ⇌ Cc1csnc1C=NC1OC1[Si](C)(C)CCl + Cl,chlorination of a saturated carbon,-24.7
Cc1csnc1C=NC1OC1[Si](C)(C)C + O[N+](=O)[O-] ⇌ Cc1c(C=NC2OC2[Si](C)(C)C)nsc1[N+](=O)[O-] + O,nitration of the aromatic ring with nitric acid,-22.6
Cc1csnc1C=NC1OC1[Si](C)(C)C + O ⇌ Cc1csnc1C=NC(O)C(O)[Si](C)(C)C,opening of the epoxide with water,-20.7
Cc1csnc1C=NC1OC1[Si](C)(C)C + ClCl ⇌ Cc1csnc1C=NC1OC1(Cl)[Si](C)(C)C + Cl,chlorination of a saturated carbon,-33.2